## Computed bond dissociation enthalpies (gas phase, 298.15 K, ±1.9 kJ/mol)

### C=C(C)C1NC1SC

bond,radicals formed,bond dissociation enthalpy (kJ/mol)
C-S,C=C(C)C1NC1[S] + [CH3],292.7
C-S,C=C(C)C1[CH]N1 + C[S],336.4
C-H,[CH2]C(=C)C1NC1SC + [H],369.9
C-H,[CH2]SC1NC1C(=C)C + [H],395.7
C-H,C=C(C)[C]1NC1SC + [H],396.6
N-H,C=C(C)C1[N]C1SC + [H],400.5
C-H,C=C(C)C1N[C]1SC + [H],417.1
C-C,C=[C]C1NC1SC + [CH3],420.8
C-C,C=[C]C + CSC1[CH]N1,441.2
C-H,[CH]=C(C)C1NC1SC + [H],471.6

### C=C(C)C1NC1c1ccc(F)cc1

bond,radicals formed,bond dissociation enthalpy (kJ/mol)
C-H,[CH2]C(=C)C1NC1c1ccc(F)cc1 + [H],367.4
C-H,C=C(C)[C]1NC1c1ccc(F)cc1 + [H],391.3
N-H,C=C(C)C1[N]C1c1ccc(F)cc1 + [H],397.3
C-H,C=C(C)C1N[C]1c1ccc(F)cc1 + [H],397.9
C-C,C=[C]C1NC1c1ccc(F)cc1 + [CH3],411.2
C-C,C=[C]C + Fc1ccc(C2[CH]N2)cc1,439.6
C-C,C=C(C)C1[CH]N1 + Fc1cc[c]cc1,462.2
C-H,C=C(C)C1NC1c1[c]cc(F)cc1 + [H],467.4
C-H,[CH]=C(C)C1NC1c1ccc(F)cc1 + [H],468.5
C-H,C=C(C)C1NC1c1c[c]c(F)cc1 + [H],480.6
C-F,C=C(C)C1NC1c1cc[c]cc1 + [F],530.0

### C=CC1NC1C#N

bond,radicals formed,bond dissociation enthalpy (kJ/mol)
C-H,C=C[C]1NC1C#N + [H],398.9
N-H,C=CC1[N]C1C#N + [H],406.4
C-H,C=CC1N[C]1C#N + [H],420.2
C-C,[CH]=C + N#CC1[CH]N1,452.5
C-H,C=[C]C1NC1C#N + [H],458.2
C-H,[CH]=CC1NC1C#N + [H],467.8
C-C,C=CC1[CH]N1 + [C]#N,520.2

### C=CC1NC1C1CCC1

bond,radicals formed,bond dissociation enthalpy (kJ/mol)
C-H,C=C[C]1NC1C1CCC1 + [H],389.7
N-H,C=CC1[N]C1C1CCC1 + [H],397.9
C-H,C=CC1NC1[C]1CCC1 + [H],400.8
C-C,C=CC1[CH]N1 + [CH]1CCC1,405.9
C-H,C=CC1NC1C1C[CH]C1 + [H],419.6
C-H,C=CC1NC1C1[CH]CC1 + [H],422.1
C-H,C=CC1N[C]1C1CCC1 + [H],434.2
C-H,C=[C]C1NC1C1CCC1 + [H],446.7
C-C,[CH]=C + [CH]1NC1C1CCC1,449.9
C-H,[CH]=CC1NC1C1CCC1 + [H],467.2

### C=CC1NC1CO

bond,radicals formed,bond dissociation enthalpy (kJ/mol)
C-H,C=CC1NC1[CH]O + [H],381.3
C-O,[CH2]C1NC1C=C + [OH],389.3
C-H,C=C[C]1NC1CO + [H],389.6
C-C,C=CC1[CH]N1 + [CH2]O,392.7
N-H,C=CC1[N]C1CO + [H],401.3
C-H,C=CC1N[C]1CO + [H],436.6
C-H,C=[C]C1NC1CO + [H],448.0
C-C,[CH]=C + OCC1[CH]N1,448.0
O-H,C=CC1NC1C[O] + [H],448.1
C-H,[CH]=CC1NC1CO + [H],464.2

### C=CC1NC1[Si](C)(C)C

bond,radicals formed,bond dissociation enthalpy (kJ/mol)
N-H,C=CC1[N]C1[Si](C)(C)C + [H],382.8
C-H,C=C[C]1NC1[Si](C)(C)C + [H],383.8
C-Si,C=CC1NC1[Si](C)C + [CH3],388.1
C-Si,C=CC1[CH]N1 + C[Si](C)C,394.5
C-H,C=CC1N[C]1[Si](C)(C)C + [H],403.9
C-H,[CH2][Si](C)(C)C1NC1C=C + [H],423.8
C-C,[CH]=C + C[Si](C)(C)C1[CH]N1,445.6
C-H,C=[C]C1NC1[Si](C)(C)C + [H],446.4
C-H,[CH]=CC1NC1[Si](C)(C)C + [H],467.6

### C=CCC1NC1Br

bond,radicals formed,bond dissociation enthalpy (kJ/mol)
C-Br,C=CCC1[CH]N1 + [Br],314.5
C-C,[CH2]C=C + BrC1[CH]N1,346.1
C-H,C=C[CH]C1NC1Br + [H],354.3
N-H,C=CCC1[N]C1Br + [H],402.5
C-C,[CH]=C + [CH2]C1NC1Br,410.9
C-H,C=CCC1N[C]1Br + [H],427.3
C-H,C=CC[C]1NC1Br + [H],428.7
C-H,C=[C]CC1NC1Br + [H],452.5
C-H,[CH]=CCC1NC1Br + [H],465.0

### C=CCC1NC1C

bond,radicals formed,bond dissociation enthalpy (kJ/mol)
C-C,[CH2]C=C + CC1[CH]N1,340.9
C-H,C=C[CH]C1NC1C + [H],350.6
N-H,C=CCC1[N]C1C + [H],397.3
C-C,C=CCC1[CH]N1 + [CH3],402.8
C-C,[CH]=C + [CH2]C1NC1C,405.8
C-H,[CH2]C1NC1CC=C + [H],417.9
C-H,C=CCC1N[C]1C + [H],429.7
C-H,C=CC[C]1NC1C + [H],430.7
C-H,C=[C]CC1NC1C + [H],452.1
C-H,[CH]=CCC1NC1C + [H],464.3